Heats of reaction, computed (isolated molecules, 298.15 K, machine-learned potential, ±0.7 kcal/mol):

reaction,type,heat of reaction (kcal/mol)
CN(C)C1CCCC(C=O)N1 + CN (methylamine) ⇌ CN=CC1CCCC(N(C)C)N1 + O (water),imine formation with methylamine,-4.6
CN(C)C1CCCC(C=O)N1 + ClCl (chlorine) ⇌ CN(C)C1CC(Cl)CC(C=O)N1 + Cl (hydrogen chloride),chlorination of a saturated carbon,-30.8
CN(C)C1CCCC(Cc2ccccc2)N1 + O[N+](=O)[O-] (nitric acid) ⇌ CN(C)C1CCCC(Cc2cccc([N+](=O)[O-])c2)N1 + O (water),nitration of the aromatic ring with nitric acid,-29.5
CN(C)C1CCCC(Cc2ccccc2)N1 + ClCl (chlorine) ⇌ CN(C)C1CCCC(Cl)(Cc2ccccc2)N1 + Cl (hydrogen chloride),chlorination of a saturated carbon,-33.4
CN(C)C1CCCC(Cl)N1 + ClCl (chlorine) ⇌ CN(C)C1CCCC(Cl)(Cl)N1 + Cl (hydrogen chloride),chlorination of a saturated carbon,-28.2
CN(C)C1CCCC(Cl)N1 + O (water) ⇌ CN(C)C1CCCC(O)N1 + Cl (hydrogen chloride),exchange of chlorine for hydroxyl,5.9
CN(C)C1CCCC(F)N1 + ClCl (chlorine) ⇌ CN(C)C1(Cl)CCCC(F)N1 + Cl (hydrogen chloride),chlorination of a saturated carbon,-31.5
CN(C)C1CCCC(F)N1 + ClCl (chlorine) ⇌ CN(C)C1CCCC(F)(Cl)N1 + Cl (hydrogen chloride),chlorination of a saturated carbon,-32.5
CN(C)C1CCCC(N(C)C)N1 + ClCl (chlorine) ⇌ CN(C)C1CCCC(N(C)CCl)N1 + Cl (hydrogen chloride),chlorination of a saturated carbon,-34.6
CN(C)C1CCCC(N(C)C)N1 + ClCl (chlorine) ⇌ CN(C)C1CC(Cl)CC(N(C)C)N1 + Cl (hydrogen chloride),chlorination of a saturated carbon,-31.0
CN(C)C1CCCC(O)N1 + ClCl (chlorine) ⇌ CN(C)C1(Cl)CCCC(O)N1 + Cl (hydrogen chloride),chlorination of a saturated carbon,-36.3
CN(C)C1CCCC(O)N1 ⇌ CN(C)C1CCCC(=O)N1 + [H][H] (hydrogen),loss of hydrogen from the alcohol,1.7
CN(C)C1CCCC(S)N1 + ClCl (chlorine) ⇌ CN(C)C1CCCC(S)(Cl)N1 + Cl (hydrogen chloride),chlorination of a saturated carbon,-34.1
CN(C)C1CCCC(S)N1 + ClCl (chlorine) ⇌ CN(C)C1CC(Cl)CC(S)N1 + Cl (hydrogen chloride),chlorination of a saturated carbon,-31.6
CN(C)C1CCCC(c2ccccc2)N1 + ClCl (chlorine) ⇌ CN(C)C1CCCC(c2cccc(Cl)c2)N1 + Cl (hydrogen chloride),chlorination of the aromatic ring,-29.1
CN(C)C1CCCC(c2ccccc2)N1 + O[N+](=O)[O-] (nitric acid) ⇌ CN(C)C1CCCC(c2ccc([N+](=O)[O-])cc2)N1 + O (water),nitration of the aromatic ring with nitric acid,-31.2
COC(=O)C1CCCC(Br)N1 + C (methane) ⇌ CC1CCCC(Br)N1 + COC=O (methyl formate),exchange of groups with methane,7.3
COC(=O)C1CCCC(Br)N1 ⇌ COC(=O)C1CCC=CN1 + Br (hydrogen bromide),loss of hydrogen bromide,19.3
COC(=O)C1CCCC(C(=O)OC)N1 + ClCl (chlorine) ⇌ COC(=O)C1CCC(Cl)C(C(=O)OC)N1 + Cl (hydrogen chloride),chlorination of a saturated carbon,-30.5
COC(=O)C1CCCC(C(=O)OC)N1 + C (methane) ⇌ COC(=O)C1CCCC(C)N1 + COC=O (methyl formate),exchange of groups with methane,7.0
COC(=O)C1CCCC(C(C)(C)C)N1 + ClCl (chlorine) ⇌ COC(=O)C1NC(C(C)(C)C)CCC1Cl + Cl (hydrogen chloride),chlorination of a saturated carbon,-30.9
COC(=O)C1CCCC(C(C)(C)C)N1 + O (water) ⇌ CC(C)(C)C1CCCC(C(=O)O)N1 + CO (methanol),hydrolysis of the C(=O)-O bond,4.8
COC(=O)C1CCCC(C(N)=O)N1 + C (methane) ⇌ COC(=O)C1CCCC(C)N1 + NC=O (formamide),exchange of groups with methane,9.0
COC(=O)C1CCCC(C(N)=O)N1 + ClCl (chlorine) ⇌ COC(=O)C1CC(Cl)CC(C(N)=O)N1 + Cl (hydrogen chloride),chlorination of a saturated carbon,-31.0